# Calculated conformers (isolated molecules, atoms numbered as in the SMILES, hydrogens last, ±0.1 kcal/mol)

## C/C(=C/CC#N)C(=O)O

| conformer | shape | energy above the lowest (kcal/mol) |
| --- | --- | --- |
| 1 | C2-C3-C4-C5 -179°; C1-C2-C7-O8 179°; C2-C7-O9-H16 180° | 0.00 |
| 2 | C2-C3-C4-C5 180°; C1-C2-C7-O8 -1°; C2-C7-O9-H16 -180° | 1.22 |
| 3 | C2-C3-C4-C5 -106°; C1-C2-C7-O8 11°; C2-C7-O9-H16 178° | 1.87 |
| 4 | C2-C3-C4-C5 92°; C1-C2-C7-O8 -49°; C2-C7-O9-H16 -6° | 6.18 |

## CCCSCSC

| conformer | shape | energy above the lowest (kcal/mol) |
| --- | --- | --- |
| 1 | C1-C2-C3-S4 180°; C2-C3-S4-C5 75°; C3-S4-C5-S6 63°; S4-C5-S6-C7 64° | 0.00 |
| 2 | C1-C2-C3-S4 -180°; C2-C3-S4-C5 -178°; C3-S4-C5-S6 66°; S4-C5-S6-C7 65° | 0.47 |
| 3 | C1-C2-C3-S4 -67°; C2-C3-S4-C5 178°; C3-S4-C5-S6 -66°; S4-C5-S6-C7 -65° | 0.72 |
| 4 | C1-C2-C3-S4 63°; C2-C3-S4-C5 -95°; C3-S4-C5-S6 -62°; S4-C5-S6-C7 -64° | 0.78 |
| 5 | C1-C2-C3-S4 -179°; C2-C3-S4-C5 -101°; C3-S4-C5-S6 60°; S4-C5-S6-C7 62° | 0.92 |

## CS(=O)(=O)CC(=O)NCBr

| conformer | shape | energy above the lowest (kcal/mol) |
| --- | --- | --- |
| 1 | C1-S2-C5-C6 54°; S2-C5-C6-O7 -125°; C5-C6-N8-C9 -171°; C6-N8-C9-Br10 82°; hydrogen bond N8-H···O3 2.06 Å | 0.00 |
| 2 | C1-S2-C5-C6 -58°; S2-C5-C6-O7 134°; C5-C6-N8-C9 -172°; C6-N8-C9-Br10 88°; hydrogen bond N8-H···O3 2.08 Å | 1.67 |
| 3 | C1-S2-C5-C6 -179°; S2-C5-C6-O7 -135°; C5-C6-N8-C9 -176°; C6-N8-C9-Br10 86°; hydrogen bond N8-H···O3 2.03 Å | 3.28 |
| 4 | C1-S2-C5-C6 -60°; S2-C5-C6-O7 90°; C5-C6-N8-C9 -2°; C6-N8-C9-Br10 -81° | 3.33 |

## OCOCC(F)(F)F

| conformer | shape | energy above the lowest (kcal/mol) |
| --- | --- | --- |
| 1 | H9-O1-C2-O3 66°; O1-C2-O3-C4 68°; C2-O3-C4-C5 97°; O3-C4-C5-F6 -61° | 0.00 |
| 2 | H9-O1-C2-O3 -68°; O1-C2-O3-C4 -66°; C2-O3-C4-C5 -180°; O3-C4-C5-F6 -62° | 0.20 |
| 3 | H9-O1-C2-O3 -60°; O1-C2-O3-C4 -61°; C2-O3-C4-C5 123°; O3-C4-C5-F6 -60° | 0.53 |
| 4 | H9-O1-C2-O3 -95°; O1-C2-O3-C4 50°; C2-O3-C4-C5 65°; O3-C4-C5-F6 -73° | 2.08 |
| 5 | H9-O1-C2-O3 -93°; O1-C2-O3-C4 68°; C2-O3-C4-C5 169°; O3-C4-C5-F6 -61° | 2.74 |

## CC(C)c1cocc1C=O

| conformer | shape | energy above the lowest (kcal/mol) |
| --- | --- | --- |
| 1 | C1-C2-C4-C5 -108°; C7-C8-C9-O10 -177° | 0.00 |
| 2 | C1-C2-C4-C5 -117°; C7-C8-C9-O10 180° | 0.48 |
| 3 | C1-C2-C4-C5 -117°; C7-C8-C9-O10 0° | 2.65 |
| 4 | C1-C2-C4-C5 62°; C7-C8-C9-O10 0° | 3.43 |

## COC(=O)CCCCc1ccccc1

| conformer | shape | energy above the lowest (kcal/mol) |
| --- | --- | --- |
| 1 | C1-O2-C3-O4 0°; O2-C3-C5-C6 180°; C3-C5-C6-C7 -179°; C5-C6-C7-C8 -180°; C6-C7-C8-C9 180° | 0.00 |
| 2 | C1-O2-C3-O4 1°; O2-C3-C5-C6 -161°; C3-C5-C6-C7 63°; C5-C6-C7-C8 60°; C6-C7-C8-C9 58° | 0.00 |
| 3 | C1-O2-C3-O4 0°; O2-C3-C5-C6 171°; C3-C5-C6-C7 -69°; C5-C6-C7-C8 -177°; C6-C7-C8-C9 -59° | 0.01 |
| 4 | C1-O2-C3-O4 -1°; O2-C3-C5-C6 -70°; C3-C5-C6-C7 -53°; C5-C6-C7-C8 -59°; C6-C7-C8-C9 -57° | 0.01 |
| 5 | C1-O2-C3-O4 -1°; O2-C3-C5-C6 167°; C3-C5-C6-C7 180°; C5-C6-C7-C8 179°; C6-C7-C8-C9 -180° | 0.07 |